Computed bonds broken and formed (gas phase, 298.15 K, bond dissociation enthalpies in kJ/mol, ±1.8 kJ/mol):

CCC#[N+][O-] + C -> CCCC#[N+][O-] + [H][H]
Broken: C-H in CCC#[N+][O-] 430.6, C-H in C 438.0
Formed: C-C in CCCC#[N+][O-] 382.4, H-H in [H][H] 435.4
ΔH = 868.6 - 817.8 = 50.8 kJ/mol